Relaxed molecules, calculated positions (nm). Atoms in the order of the SMILES, hydrogens last

**COCC(=O)CC(=O)C(N)=O**

Bonds of each atom but hydrogen, with their lengths:
C1: O2 0.1412, H12 0.1092, H13 0.1094, H14 0.1085
O2: C1 0.1412, C3 0.1408
C3: O2 0.1408, C4 0.1514, H15 0.1094, H16 0.1093
C4: C3 0.1514, O5 0.1206, C6 0.1518
O5: C4 0.1206
C6: C4 0.1518, C7 0.1507, H17 0.1090, H18 0.1090
C7: C6 0.1507, O8 0.1208, C9 0.1532
O8: C7 0.1208
C9: C7 0.1532, N10 0.1343, O11 0.1218
N10: C9 0.1343, H19 0.1004, H20 0.1002
O11: C9 0.1218

Positions:
C1 -0.1799 -0.1106 0.1077
O2 -0.0454 -0.0938 0.0681
C3 0.0294 -0.0220 0.1633
C4 0.1623 0.0178 0.1026
O5 0.2462 0.0713 0.1707
C6 0.1895 -0.0196 -0.0420
C7 0.0761 -0.0067 -0.1404
O8 0.0596 -0.0817 -0.2337
C9 -0.0148 0.1154 -0.1231
N10 -0.1132 0.1213 -0.2143
O11 0.0050 0.1959 -0.0339
H12 -0.2285 -0.0138 0.1217
H13 -0.1862 -0.1672 0.2011
H14 -0.2301 -0.1657 0.0288
H15 0.0484 -0.0823 0.2526
H16 -0.0217 0.0699 0.1932
H17 0.2718 0.0437 -0.0753
H18 0.2227 -0.1234 -0.0458
H19 -0.1160 0.0516 -0.2865
H20 -0.1754 0.1999 -0.2152

**N#Cc1ccc([C@@H](Cl)CCB(O)O)cc1**

Bonds of each atom but hydrogen, with their lengths:
N1: C2 0.1158
C2: N1 0.1158, C3 0.1435
C3: C2 0.1435, C4 0.1398, C15 0.1393
C4: C3 0.1398, C5 0.1385, H16 0.1080
C5: C4 0.1385, C6 0.1396, H17 0.1081
C6: C5 0.1396, C7 0.1503, C14 0.1390
C7: C6 0.1503, Cl8 0.1805, C9 0.1521, H18 0.1089
Cl8: C7 0.1805
C9: C7 0.1521, C10 0.1528, H19 0.1093, H20 0.1091
C10: C9 0.1528, B11 0.1579, H21 0.1094, H22 0.1094
B11: C10 0.1579, O12 0.1363, O13 0.1367
O12: B11 0.1363, H23 0.0959
O13: B11 0.1367, H24 0.0957
C14: C6 0.1390, C15 0.1390, H25 0.1082
C15: C3 0.1393, C14 0.1390, H26 0.1079

Positions:
N1 0.5787 0.0854 0.2207
C2 0.4766 0.0714 0.1679
C3 0.3499 0.0545 0.1027
C4 0.2616 -0.0445 0.1467
C5 0.1392 -0.0602 0.0839
C6 0.1035 0.0222 -0.0230
C7 -0.0318 0.0100 -0.0874
Cl8 -0.0550 -0.1576 -0.1502
C9 -0.1447 0.0476 0.0073
C10 -0.2837 0.0337 -0.0547
B11 -0.3427 -0.1127 -0.0504
O12 -0.3263 -0.1844 0.0643
O13 -0.4175 -0.1688 -0.1501
C14 0.1923 0.1199 -0.0666
C15 0.3154 0.1368 -0.0043
H16 0.2896 -0.1081 0.2294
H17 0.0713 -0.1376 0.1169
H18 -0.0355 0.0729 -0.1762
H19 -0.1255 0.1511 0.0369
H20 -0.1377 -0.0132 0.0976
H21 -0.3531 0.0958 0.0027
H22 -0.2837 0.0748 -0.1561
H23 -0.3679 -0.2706 0.0585
H24 -0.4227 -0.1143 -0.2286
H25 0.1655 0.1834 -0.1500
H26 0.3843 0.2127 -0.0381

**N[C@@H](CCO)C(=O)NCCc1ccccc1**

Bonds of each atom but hydrogen, with their lengths:
N1: C2 0.1462, H17 0.1013, H18 0.1010
C2: N1 0.1462, C3 0.1529, C6 0.1534, H19 0.1093
C3: C2 0.1529, C4 0.1521, H20 0.1090, H21 0.1092
C4: C3 0.1521, O5 0.1418, H22 0.1091, H23 0.1094
O5: C4 0.1418, H24 0.0965
C6: C2 0.1534, O7 0.1228, N8 0.1342
O7: C6 0.1228
N8: C6 0.1342, C9 0.1446, H25 0.1009
C9: N8 0.1446, C10 0.1532, H26 0.1087, H27 0.1090
C10: C9 0.1532, C11 0.1503, H28 0.1091, H29 0.1091
C11: C10 0.1503, C12 0.1396, C16 0.1397
C12: C11 0.1396, C13 0.1392, H30 0.1084
C13: C12 0.1392, C14 0.1390, H31 0.1081
C14: C13 0.1390, C15 0.1392, H32 0.1082
C15: C14 0.1392, C16 0.1390, H33 0.1080
C16: C11 0.1397, C15 0.1390, H34 0.1083

Positions:
N1 -0.1165 0.1992 0.0284
C2 -0.2028 0.1386 -0.0728
C3 -0.1881 0.1922 -0.2152
C4 -0.0453 0.1917 -0.2675
O5 0.0199 0.0671 -0.2494
C6 -0.1866 -0.0139 -0.0696
O7 -0.2083 -0.0836 -0.1684
N8 -0.1512 -0.0638 0.0498
C9 -0.1186 -0.2037 0.0667
C10 0.0242 -0.2356 0.0214
C11 0.1264 -0.1546 0.0961
C12 0.1814 -0.0394 0.0395
C13 0.2720 0.0382 0.1112
C14 0.3085 0.0021 0.2404
C15 0.2544 -0.1127 0.2976
C16 0.1641 -0.1902 0.2258
H17 -0.0194 0.1921 0.0004
H18 -0.1381 0.2972 0.0395
H19 -0.3059 0.1565 -0.0412
H20 -0.2515 0.1323 -0.2805
H21 -0.2254 0.2948 -0.2185
H22 0.0153 0.2654 -0.2146
H23 -0.0458 0.2202 -0.3731
H24 -0.0453 -0.0023 -0.2651
H25 -0.1231 0.0042 0.1188
H26 -0.1896 -0.2622 0.0088
H27 -0.1307 -0.2284 0.1722
H28 0.0420 -0.3422 0.0365
H29 0.0317 -0.2157 -0.0856
H30 0.1531 -0.0110 -0.0612
H31 0.3144 0.1267 0.0658
H32 0.3792 0.0623 0.2959
H33 0.2829 -0.1420 0.3976
H34 0.1227 -0.2797 0.2705

**O=C[C@@H](Cl)/C=C/C1CC1**

Bonds of each atom but hydrogen, with their lengths:
O1: C2 0.1203
C2: O1 0.1203, C3 0.1514, H10 0.1103
C3: C2 0.1514, Cl4 0.1802, C5 0.1488, H11 0.1085
Cl4: C3 0.1802
C5: C3 0.1488, C6 0.1335, H12 0.1083
C6: C5 0.1335, C7 0.1477, H13 0.1086
C7: C6 0.1477, C8 0.1511, C9 0.1498, H14 0.1082
C8: C7 0.1511, C9 0.1503, H15 0.1079, H16 0.1080
C9: C7 0.1498, C8 0.1503, H17 0.1080, H18 0.1079

Positions:
O1 -0.2616 0.2425 -0.1923
C2 -0.1586 0.1839 -0.2130
C3 -0.1359 0.0401 -0.1714
Cl4 -0.0834 -0.0466 -0.3204
C5 -0.0310 0.0301 -0.0663
C6 -0.0550 -0.0232 0.0537
C7 0.0439 -0.0372 0.1625
C8 0.1286 -0.1622 0.1691
C9 0.1913 -0.0295 0.1369
H10 -0.0729 0.2319 -0.2631
H11 -0.2301 -0.0035 -0.1397
H12 0.0665 0.0702 -0.0912
H13 -0.1545 -0.0614 0.0745
H14 0.0104 -0.0001 0.2585
H15 0.1178 -0.2326 0.0880
H16 0.1472 -0.2056 0.2662
H17 0.2248 -0.0142 0.0354
H18 0.2526 0.0173 0.2123

**C=CCC(=O)C(=O)C(F)(F)F**

Bonds of each atom but hydrogen, with their lengths:
C1: C2 0.1331, H12 0.1082, H13 0.1080
C2: C1 0.1331, C3 0.1507, H14 0.1083
C3: C2 0.1507, C4 0.1506, H15 0.1088, H16 0.1087
C4: C3 0.1506, O5 0.1206, C6 0.1536
O5: C4 0.1206
C6: C4 0.1536, O7 0.1200, C8 0.1546
O7: C6 0.1200
C8: C6 0.1546, F9 0.1330, F10 0.1331, F11 0.1323
F9: C8 0.1330
F10: C8 0.1331
F11: C8 0.1323

Positions:
C1 -0.1122 -0.1962 0.1087
C2 -0.1571 -0.0761 0.0731
C3 -0.0917 0.0531 0.1150
C4 -0.0179 0.1090 -0.0038
O5 -0.0578 0.1974 -0.0755
C6 0.1181 0.0441 -0.0338
O7 0.1796 -0.0181 0.0484
C8 0.1760 0.0666 -0.1754
F9 0.2096 0.1941 -0.1926
F10 0.0860 0.0329 -0.2675
F11 0.2840 -0.0078 -0.1932
H12 -0.0257 -0.2071 0.1727
H13 -0.1611 -0.2863 0.0747
H14 -0.2429 -0.0672 0.0076
H15 -0.0213 0.0345 0.1958
H16 -0.1655 0.1268 0.1455

**CC(=O)N[C@@H]1CCC[C@@H](C=[N+]=[N-])C1**

Bonds of each atom but hydrogen, with their lengths:
C1: C2 0.1510, H14 0.1088, H15 0.1088, H16 0.1087
C2: C1 0.1510, O3 0.1221, N4 0.1357
O3: C2 0.1221
N4: C2 0.1357, C5 0.1451, H17 0.1004
C5: N4 0.1451, C6 0.1522, C13 0.1526, H18 0.1092
C6: C5 0.1522, C7 0.1526, H19 0.1091, H20 0.1096
C7: C6 0.1526, C8 0.1526, H21 0.1090, H22 0.1092
C8: C7 0.1526, C9 0.1530, H23 0.1092, H24 0.1094
C9: C8 0.1530, C10 0.1510, C13 0.1531, H25 0.1094
C10: C9 0.1510, N11 0.1294, H26 0.1078
N11: C10 0.1294, N12 0.1143
N12: N11 0.1143
C13: C5 0.1526, C9 0.1531, H27 0.1093, H28 0.1091

Positions:
C1 -0.0262 -0.3330 0.2553
C2 0.0260 -0.2085 0.1876
O3 0.1419 -0.1720 0.1998
N4 -0.0641 -0.1392 0.1135
C5 -0.0266 -0.0194 0.0407
C6 -0.1497 0.0655 0.0125
C7 -0.1114 0.1921 -0.0636
C8 -0.0358 0.1592 -0.1920
C9 0.0871 0.0718 -0.1660
C10 0.1942 0.1446 -0.0884
N11 0.2042 0.2734 -0.0954
N12 0.2074 0.3874 -0.1024
C13 0.0464 -0.0540 -0.0888
H14 -0.1304 -0.3539 0.2322
H15 -0.0150 -0.3209 0.3628
H16 0.0353 -0.4172 0.2247
H17 -0.1567 -0.1763 0.1019
H18 0.0416 0.0363 0.1052
H19 -0.1993 0.0907 0.1063
H20 -0.2204 0.0070 -0.0475
H21 -0.2009 0.2498 -0.0871
H22 -0.0493 0.2550 0.0006
H23 -0.0072 0.2511 -0.2435
H24 -0.1019 0.1047 -0.2600
H25 0.1276 0.0402 -0.2626
H26 0.2692 0.0947 -0.0292
H27 -0.0198 -0.1143 -0.1515
H28 0.1340 -0.1145 -0.0651

**CP(C)(=O)CCF**

Bonds of each atom but hydrogen, with their lengths:
C1: P2 0.1798, H8 0.1088, H9 0.1090, H10 0.1088
P2: C1 0.1798, C3 0.1801, O4 0.1475, C5 0.1817
C3: P2 0.1801, H11 0.1088, H12 0.1091, H13 0.1088
O4: P2 0.1475
C5: P2 0.1817, C6 0.1512, H14 0.1091, H15 0.1093
C6: C5 0.1512, F7 0.1392, H16 0.1087, H17 0.1088
F7: C6 0.1392

Positions:
C1 -0.1721 0.0479 0.0264
P2 -0.0168 0.0349 -0.0633
C3 -0.0468 -0.0910 -0.1885
O4 0.0338 0.1628 -0.1167
C5 0.1021 -0.0435 0.0496
C6 0.1528 0.0524 0.1550
F7 0.0502 0.0813 0.2446
H8 -0.1598 0.1191 0.1077
H9 -0.2025 -0.0484 0.0673
H10 -0.2484 0.0842 -0.0421
H11 -0.1224 -0.0544 -0.2576
H12 -0.0810 -0.1845 -0.1440
H13 0.0452 -0.1087 -0.2439
H14 0.0602 -0.1329 0.0961
H15 0.1866 -0.0742 -0.0125
H16 0.2343 0.0088 0.2123
H17 0.1847 0.1461 0.1099

**CO[C@@H]1CCN=N1**

Bonds of each atom but hydrogen, with their lengths:
C1: O2 0.1419, H8 0.1085, H9 0.1094, H10 0.1088
O2: C1 0.1419, C3 0.1390
C3: O2 0.1390, C4 0.1516, N7 0.1497, H11 0.1097
C4: C3 0.1516, C5 0.1522, H12 0.1086, H13 0.1088
C5: C4 0.1522, N6 0.1489, H14 0.1089, H15 0.1086
N6: C5 0.1489, N7 0.1238
N7: C3 0.1497, N6 0.1238

Positions:
C1 -0.0847 -0.2308 -0.0245
O2 -0.0382 -0.1102 -0.0831
C3 -0.0296 -0.0058 0.0082
C4 0.0051 0.1248 -0.0606
C5 0.1046 0.1860 0.0369
N6 0.1530 0.0717 0.1192
N7 0.0824 -0.0290 0.1048
H8 -0.0914 -0.3036 -0.1047
H9 -0.1838 -0.2162 0.0195
H10 -0.0161 -0.2662 0.0521
H11 -0.1207 -0.0002 0.0691
H12 -0.0822 0.1871 -0.0778
H13 0.0516 0.1016 -0.1562
H14 0.0592 0.2570 0.1059
H15 0.1908 0.2337 -0.0088